# Reaction thermochemistry, calculated (isolated molecules, 298.15 K, ±0.6 kcal/mol)

{"reaction": "C=Cc1[nH]ncc1C + water, O -> Cc1cn[nH]c1CCO", "type": "addition of water to the C=C bond", "delta_h_kcal_per_mol": -8.1}
{"reaction": "2-dimethylphosphinothiophene, CP(C)c1cccs1 + chlorine, ClCl -> CP(C)c1sccc1Cl + hydrogen chloride, Cl", "type": "chlorination of the aromatic ring", "delta_h_kcal_per_mol": -27.7}
{"reaction": "C#CC(CN)CC#N + hydrogen, [H][H] -> C=CC(CN)CC#N", "type": "hydrogenation of the C#C bond to C=C", "delta_h_kcal_per_mol": -41.1}
{"reaction": "C=CC1(C)OCCO1 + 1,3-butadiene, C=CC=C -> CC1(C2CC=CCC2)OCCO1", "type": "Diels-Alder reaction with 1,3-butadiene", "delta_h_kcal_per_mol": -40.1}
{"reaction": "C#CCC(O)CC=O + hydroxylamine, NO -> C#CCC(O)CC=NO + water, O", "type": "oxime formation", "delta_h_kcal_per_mol": -12.6}
{"reaction": "CCCSCSC + hydrogen peroxide, OO -> CCCS(=O)CSC + water, O", "type": "oxidation of the sulfur atom with hydrogen peroxide", "delta_h_kcal_per_mol": -51.4}